Geometry (computed, isolated molecules, Å, at the energy minimum):

**C1CC[C@H]2CC[C@H]3COCC[C@H]3CS[C@@H]2CC1, C15H26OS**

43
C1CC[C@H]2CC[C@H]3COCC[C@H]3CS[C@@H]2CC1
C -2.818 -2.088 -2.530
C -1.886 -0.960 -2.961
C -0.457 -1.055 -2.435
C -0.226 -1.426 -0.956
C 1.197 -0.997 -0.589
C 1.388 0.526 -0.606
C 2.157 1.096 0.581
C 2.141 2.618 0.478
O 2.818 3.262 1.537
C 2.210 2.949 2.777
C 2.291 1.459 3.049
C 1.611 0.641 1.945
C 0.078 0.713 2.041
S -0.822 -0.844 1.773
C -1.315 -0.902 0.008
C -2.539 -1.837 0.031
C -3.465 -1.810 -1.180
H -2.279 -3.040 -2.507
H -3.611 -2.199 -3.272
H -2.332 -0.011 -2.650
H -1.830 -0.919 -4.050
H 0.088 -1.793 -3.030
H 0.029 -0.098 -2.633
H -0.261 -2.517 -0.868
H 1.888 -1.466 -1.293
H 1.438 -1.400 0.393
H 1.892 0.836 -1.524
H 0.408 1.013 -0.637
H 3.202 0.777 0.526
H 2.631 2.938 -0.441
H 1.100 2.974 0.442
H 1.164 3.287 2.769
H 2.744 3.519 3.534
H 1.843 1.228 4.018
H 3.346 1.184 3.099
H 1.886 -0.403 2.103
H -0.355 1.479 1.395
H -0.206 0.976 3.061
H -1.630 0.111 -0.260
H -3.139 -1.592 0.909
H -2.171 -2.856 0.183
H -3.955 -0.833 -1.232
H -4.256 -2.541 -0.998

Rotational constants (GHz): 0.910, 0.239, 0.209

**C1CC[C@H]2CC[C@@H]3COCC[C@H]3CS[C@H]2CC1, C15H26OS**

43
C1CC[C@H]2CC[C@@H]3COCC[C@H]3CS[C@H]2CC1
C 1.213 -0.457 -4.314
C -0.206 -0.772 -3.841
C -0.237 -1.506 -2.499
C -0.294 -0.643 -1.225
C 0.026 -1.534 -0.012
C -0.853 -1.374 1.242
C -0.383 -0.368 2.298
C -0.668 -0.903 3.698
O -0.150 -0.067 4.714
C -0.716 1.228 4.658
C -0.463 1.894 3.318
C -1.004 1.025 2.186
C -0.822 1.695 0.825
S 0.859 1.563 0.155
C 0.573 0.620 -1.377
C 1.961 0.370 -1.985
C 1.971 0.584 -3.498
H 1.778 -1.393 -4.309
H 1.182 -0.124 -5.354
H -0.674 -1.408 -4.595
H -0.810 0.139 -3.799
H 0.644 -2.153 -2.444
H -1.099 -2.176 -2.463
H -1.330 -0.308 -1.128
H -0.088 -2.568 -0.344
H 1.078 -1.419 0.265
H -0.895 -2.354 1.725
H -1.882 -1.153 0.941
H 0.702 -0.259 2.217
H -0.195 -1.874 3.837
H -1.753 -1.028 3.835
H -0.268 1.790 5.475
H -1.798 1.163 4.838
H -0.942 2.876 3.305
H 0.612 2.044 3.182
H -2.087 0.915 2.339
H -1.496 1.262 0.089
H -1.073 2.753 0.904
H 0.041 1.300 -2.046
H 2.677 1.064 -1.540
H 2.309 -0.634 -1.728
H 1.554 1.576 -3.695
H 3.005 0.611 -3.848

Rotational constants (GHz): 1.032, 0.226, 0.204

**N#Cc1c(CO)[nH]c2c1[C@H]([N+](=O)[O-])N2, C7H6N4O3**

20
N#Cc1c(CO)[nH]c2c1[C@H]([N+](=O)[O-])N2
N 1.581 0.996 3.106
C 1.050 0.644 2.139
C 0.420 0.180 0.952
C 0.157 -1.158 0.689
C 0.291 -2.354 1.569
O 0.685 -3.498 0.827
N -0.431 -1.279 -0.557
C -0.629 -0.017 -1.017
C -0.157 0.905 -0.138
C -0.010 1.839 -1.331
N -0.880 3.064 -1.280
O -1.967 3.017 -1.832
O -0.422 4.010 -0.670
N -0.515 0.760 -2.223
H -0.672 -2.610 2.010
H 0.981 -2.125 2.382
H 1.607 -3.393 0.580
H -0.676 -2.162 -0.969
H 0.989 2.178 -1.584
H -1.401 1.004 -2.655

Rotational constants (GHz): 1.253, 0.445, 0.343